# Reaction enthalpies from bond strengths (calculated, gas phase, 298.15 K, bond dissociation enthalpies in kcal/mol, ±0.5 kcal/mol)

C=NC(=O)CC1CO1 + Cl (hydrogen chloride) -> C=NCl + O=CCC1CO1
Broken: N-C in C=NC(=O)CC1CO1 74.7, Cl-H in Cl (hydrogen chloride) 103.0
Formed: N-Cl in C=NCl 52.6, C-H in O=CCC1CO1 89.4
ΔH = 177.7 - 142.0 = 35.7 kcal/mol

C=NC(=O)CC=O + BrBr (bromine) -> O=CCC(=O)Br + C=NBr
Broken: C-N in C=NC(=O)CC=O 74.9, Br-Br in BrBr (bromine) 46.0
Formed: C-Br in O=CCC(=O)Br 68.2, N-Br in C=NBr 42.2
ΔH = 120.9 - 110.4 = 10.5 kcal/mol

C=NC(=O)CCCl + Cl (hydrogen chloride) -> ClCCl (dichloromethane) + C=NC(C)=O
Broken: C-C in C=NC(=O)CCCl 83.2, Cl-H in Cl (hydrogen chloride) 103.0
Formed: C-Cl in ClCCl (dichloromethane) 78.8, C-H in C=NC(C)=O 96.9
ΔH = 186.2 - 175.7 = 10.5 kcal/mol

C=NC(=O)CCOC + C (methane) -> COC (dimethyl ether) + C=NC(=O)CC
Broken: O-C in C=NC(=O)CCOC 86.0, C-H in C (methane) 104.7
Formed: O-C in COC (dimethyl ether) 83.5, C-H in C=NC(=O)CC 100.5
ΔH = 190.7 - 184.0 = 6.7 kcal/mol

C=NC(=O)CCl + ClCl (chlorine) -> O=C(Cl)CCl + C=NCl
Broken: C-N in C=NC(=O)CCl 73.1, Cl-Cl in ClCl (chlorine) 57.8
Formed: C-Cl in O=C(Cl)CCl 82.4, N-Cl in C=NCl 52.6
ΔH = 130.9 - 135.0 = -4.1 kcal/mol

C=NC(=O)CF + O (water) -> O=C(CF)N=CO + [H][H] (hydrogen)
Broken: C-H in C=NC(=O)CF 98.4, O-H in O (water) 118.6
Formed: C-O in O=C(CF)N=CO 114.8, H-H in [H][H] (hydrogen) 104.1
ΔH = 217.0 - 218.9 = -1.9 kcal/mol

C=NC(=O)COC + [H][H] (hydrogen) -> C=NC=O + COC (dimethyl ether)
Broken: C-C in C=NC(=O)COC 64.7, H-H in [H][H] (hydrogen) 104.1
Formed: C-H in C=NC=O 73.6, C-H in COC (dimethyl ether) 96.1
ΔH = 168.8 - 169.7 = -0.9 kcal/mol

C=NC(=O)CS + F (hydrogen fluoride) -> C=NC(=O)CF + S (hydrogen sulfide)
Broken: C-S in C=NC(=O)CS 68.2, F-H in F (hydrogen fluoride) 136.3
Formed: C-F in C=NC(=O)CF 103.0, S-H in S (hydrogen sulfide) 90.9
ΔH = 204.5 - 193.9 = 10.6 kcal/mol